# Bonds broken and formed (computed, gas phase, 298.15 K, bond dissociation enthalpies in kcal/mol, ±0.5 kcal/mol)

CC(=O)OCC(=O)S + ClCl -> O=C(S)Cl + CC(=O)OCCl; broken C-C in CC(=O)OCC(=O)S 78.5, Cl-Cl in ClCl 57.8; formed C-Cl in O=C(S)Cl 76.7, C-Cl in CC(=O)OCCl 80.9; ΔH 136.3 - 157.6 = -21.3 kcal/mol

O=[N+]([O-])c1cnco1 + S -> O=[N+]([O-])c1ocnc1S + [H][H]; broken C-H in O=[N+]([O-])c1cnco1 121.1, S-H in S 90.9; formed C-S in O=[N+]([O-])c1ocnc1S 97.7, H-H in [H][H] 104.1; ΔH 212.0 - 201.8 = 10.2 kcal/mol

OCCc1ccccn1 + OO -> OCCO + Oc1ccccn1; broken C-C in OCCc1ccccn1 102.4, O-O in OO 50.1; formed C-O in OCCO 95.7, C-O in Oc1ccccn1 115.0; ΔH 152.5 - 210.7 = -58.2 kcal/mol

COC(=O)C1CC(N)OC1=O + OO -> COC(=O)O + NC1CC(O)C(=O)O1; broken C-C in COC(=O)C1CC(N)OC1=O 87.5, O-O in OO 50.1; formed C-O in COC(=O)O 111.9, C-O in NC1CC(O)C(=O)O1 90.3; ΔH 137.6 - 202.2 = -64.6 kcal/mol

OCC1CCC(Cl)C1 + C -> CC1CC(CO)CC1Cl + [H][H]; broken C-H in OCC1CCC(Cl)C1 96.5, C-H in C 104.7; formed C-C in CC1CC(CO)CC1Cl 86.5, H-H in [H][H] 104.1; ΔH 201.2 - 190.6 = 10.6 kcal/mol

CC(=O)c1ccncc1Br + F -> CC(=O)F + Brc1cccnc1; broken C-C in CC(=O)c1ccncc1Br 93.5, F-H in F 136.3; formed C-F in CC(=O)F 121.7, C-H in Brc1cccnc1 113.4; ΔH 229.8 - 235.1 = -5.3 kcal/mol

CC(=O)NCCC(C)S(C)(=O)=O + O -> CO + CC(=O)NCCCS(C)(=O)=O; broken C-C in CC(=O)NCCC(C)S(C)(=O)=O 89.4, O-H in O 118.6; formed C-O in CO 91.8, C-H in CC(=O)NCCCS(C)(=O)=O 100.1; ΔH 208.0 - 191.9 = 16.1 kcal/mol